Conformers, computed (isolated molecules, atoms numbered as in the SMILES, hydrogens last, from a machine-learned potential, ±0.004 eV):

CC(=O)N[C@H]1CC[C@@](C#N)(B(O)O)C[C@@H](C(C)(C)C)C1:

| conformer | shape | energy above the lowest (eV) |
| --- | --- | --- |
| 1 | C1-C2-N4-C5 177°; C2-N4-C5-C6 160°; C7-C8-B11-O12 -119°; C8-B11-O12-H30 0°; C8-B11-O13-H31 -180° | 0.000 |
| 2 | C1-C2-N4-C5 -176°; C2-N4-C5-C6 -62°; C7-C8-B11-O12 -165°; C8-B11-O12-H30 -177°; C8-B11-O13-H31 -4° | 0.111 |
| 3 | C1-C2-N4-C5 -178°; C2-N4-C5-C6 -66°; C7-C8-B11-O12 -60°; C8-B11-O12-H30 -6°; C8-B11-O13-H31 -174° | 0.195 |
| 4 | C1-C2-N4-C5 179°; C2-N4-C5-C6 160°; C7-C8-B11-O12 9°; C8-B11-O12-H30 177°; C8-B11-O13-H31 -179° | 0.223 |
| 5 | C1-C2-N4-C5 177°; C2-N4-C5-C6 152°; C7-C8-B11-O12 -87°; C8-B11-O12-H30 177°; C8-B11-O13-H31 -176° | 0.234 |

C=C[C@H](N/C=C/C(=O)O)c1ccc(N)cc1:

| conformer | shape | energy above the lowest (eV) |
| --- | --- | --- |
| 1 | C1-C2-C3-N4 5°; C2-C3-N4-C5 80°; C3-N4-C5-C6 -11°; C5-C6-C7-O8 0°; C6-C7-O9-H24 180° | 0.000 |
| 2 | C1-C2-C3-N4 5°; C2-C3-N4-C5 80°; C3-N4-C5-C6 -11°; C5-C6-C7-O8 180°; C6-C7-O9-H24 179° | 0.031 |
| 3 | C1-C2-C3-N4 -117°; C2-C3-N4-C5 167°; C3-N4-C5-C6 12°; C5-C6-C7-O8 -1°; C6-C7-O9-H24 180° | 0.037 |
| 4 | C1-C2-C3-N4 -127°; C2-C3-N4-C5 76°; C3-N4-C5-C6 -9°; C5-C6-C7-O8 0°; C6-C7-O9-H24 180° | 0.055 |
| 5 | C1-C2-C3-N4 -128°; C2-C3-N4-C5 76°; C3-N4-C5-C6 -10°; C5-C6-C7-O8 180°; C6-C7-O9-H24 180° | 0.083 |

C=C[C@H](N/C=C\C(=O)O)c1ccc(N)cc1:

| conformer | shape | energy above the lowest (eV) |
| --- | --- | --- |
| 1 | C1-C2-C3-N4 6°; C2-C3-N4-C5 -88°; C3-N4-C5-C6 166°; C5-C6-C7-O8 0°; C6-C7-O9-H24 180°; hydrogen bond N4-H···O8 1.94 Å | 0.000 |
| 2 | C1-C2-C3-N4 11°; C2-C3-N4-C5 -160°; C3-N4-C5-C6 -169°; C5-C6-C7-O8 0°; C6-C7-O9-H24 180°; hydrogen bond N4-H···O8 1.94 Å | 0.001 |
| 3 | C1-C2-C3-N4 -121°; C2-C3-N4-C5 47°; C3-N4-C5-C6 170°; C5-C6-C7-O8 0°; C6-C7-O9-H24 180°; hydrogen bond N4-H···O8 1.96 Å | 0.011 |
| 4 | C1-C2-C3-N4 -121°; C2-C3-N4-C5 47°; C3-N4-C5-C6 170°; C5-C6-C7-O8 1°; C6-C7-O9-H24 180°; hydrogen bond N4-H···O8 1.97 Å | 0.016 |
| 5 | C1-C2-C3-N4 -118°; C2-C3-N4-C5 83°; C3-N4-C5-C6 -169°; C5-C6-C7-O8 -1°; C6-C7-O9-H24 -180°; hydrogen bond N4-H···O8 1.97 Å | 0.030 |

O=C(Nc1ncsn1)Nc1cc(CS[C@H]2CCCCCN2)co1:

| conformer | shape | energy above the lowest (eV) |
| --- | --- | --- |
| 1 | O1-C2-N3-C4 -179°; C2-N3-C4-N5 0°; O1-C2-N9-C10 0°; C2-N9-C10-C11 2°; C11-C12-C13-S14 -63°; hydrogen bond N9-H···N5 1.93 Å | 0.000 |
| 2 | O1-C2-N3-C4 -179°; C2-N3-C4-N5 -2°; O1-C2-N9-C10 0°; C2-N9-C10-C11 2°; C11-C12-C13-S14 -61°; hydrogen bond N9-H···N5 1.94 Å | 0.067 |
| 3 | O1-C2-N3-C4 177°; C2-N3-C4-N5 3°; O1-C2-N9-C10 -1°; C2-N9-C10-C11 -1°; C11-C12-C13-S14 -52°; hydrogen bond N9-H···N5 1.94 Å | 0.068 |
| 4 | O1-C2-N3-C4 178°; C2-N3-C4-N5 3°; O1-C2-N9-C10 -1°; C2-N9-C10-C11 1°; C11-C12-C13-S14 -172°; hydrogen bond N9-H···N5 1.94 Å | 0.114 |
| 5 | O1-C2-N3-C4 179°; C2-N3-C4-N5 2°; O1-C2-N9-C10 -1°; C2-N9-C10-C11 8°; C11-C12-C13-S14 -52°; hydrogen bond N9-H···N5 1.94 Å | 0.147 |

C#CCCC(=N)N:

| conformer | shape | energy above the lowest (eV) |
| --- | --- | --- |
| 1 | C2-C3-C4-C5 72°; C3-C4-C5-N6 108°; C4-C5-N7-H14 29° | 0.000 |
| 2 | C2-C3-C4-C5 71°; C3-C4-C5-N6 106°; C4-C5-N7-H14 26° | 0.017 |
| 3 | C2-C3-C4-C5 180°; C3-C4-C5-N6 -102°; C4-C5-N7-H14 34° | 0.029 |
| 4 | C2-C3-C4-C5 65°; C3-C4-C5-N6 -101°; C4-C5-N7-H14 172° | 0.053 |
| 5 | C2-C3-C4-C5 58°; C3-C4-C5-N6 -152°; C4-C5-N7-H14 -43° | 0.055 |

CC[C@]12CCC[C@H]1NC[C@H]1[C@@H](O)C[C@@H]12:

| conformer | shape | energy above the lowest (eV) |
| --- | --- | --- |
| 1 | C1-C2-C3-C4 -51°; C10-C11-O12-H32 -74°; C2 on C3 axial; C4 on C3 equatorial; C6 on C7 axial; C11 on C10 equatorial; C13 on C14 equatorial | 0.000 |
| 2 | C1-C2-C3-C4 65°; C10-C11-O12-H32 165° | 0.022 |
| 3 | C1-C2-C3-C4 64°; C10-C11-O12-H32 -73° | 0.027 |
| 4 | C1-C2-C3-C4 64°; C10-C11-O12-H32 49° | 0.031 |
| 5 | C1-C2-C3-C4 -51°; C10-C11-O12-H32 54° | 0.052 |